## Geometry (calculated, gas phase, Å, at the energy minimum)

### COC(=O)[C@@H]1C[C@@H]2C[C@H]3CO[C@@H](C)O[C@@H]3C[C@@H]21, C13H20O4

Rotational constants (GHz): 0.907, 0.271, 0.235

37
COC(=O)[C@@H]1C[C@@H]2C[C@H]3CO[C@@H](C)O[C@@H]3C[C@@H]21 C13H20O4
O 1.454 2.365 -2.465
H 3.231 4.553 -0.111
H -2.649 -0.134 3.680
O 2.790 2.673 -0.687
H 2.007 -1.034 -2.935
H 0.504 1.427 1.115
C 2.290 0.456 -1.260
O -1.908 0.513 1.200
H -3.790 -1.406 3.209
H -1.422 -0.688 -1.130
C -0.778 -0.274 0.847
H -2.059 -1.631 2.958
H 2.994 4.366 -1.872
H 2.179 -2.052 -0.695
H -2.104 -2.713 1.034
C 2.120 1.911 -1.569
H 2.207 -0.209 0.895
C -2.865 -0.901 2.939
H -0.182 -2.822 -1.394
C 2.636 4.082 -0.886
C 1.499 -0.563 -2.096
H 1.591 4.364 -0.792
H 3.354 0.220 -1.224
H 0.198 -2.830 0.319
C -2.369 -2.048 0.203
C -3.035 -0.246 1.578
C 1.317 -1.392 -0.805
O -3.414 -1.165 0.579
C 0.300 0.668 0.359
H 0.567 -0.122 -2.444
H -2.770 -2.661 -0.602
C 1.579 -0.095 0.012
H -0.100 1.186 -0.516
H -0.416 -0.827 1.726
C -1.147 -1.268 -0.244
C 0.040 -2.173 -0.543
H -3.851 0.472 1.618

### COC(=O)[C@@H]1C[C@H]2C[C@@H]3CO[C@H](C)O[C@@H]3C[C@@H]21, C13H20O4

Rotational constants (GHz): 0.853, 0.302, 0.265

37
COC(=O)[C@@H]1C[C@H]2C[C@@H]3CO[C@H](C)O[C@@H]3C[C@@H]21 C13H20O4
H 1.253 2.786 0.415
C -0.453 0.960 -2.493
C -0.786 0.172 1.332
C -0.730 1.072 -0.962
H 0.946 2.618 -2.246
H 1.784 1.126 -2.766
H -0.217 -1.101 3.473
H -0.625 2.279 1.655
C 0.673 1.242 2.993
H 1.078 -0.022 -0.710
H 1.368 2.044 3.234
H -1.116 1.530 -3.140
H -1.398 -2.911 -2.841
H 0.852 -3.185 2.585
H 2.125 1.341 0.926
C 1.458 -2.308 2.800
C 1.168 1.705 0.555
O -1.675 -0.891 -3.240
H -1.157 -2.435 -4.529
O 0.049 -0.981 1.455
O 0.543 -1.174 -3.047
C -1.467 0.120 -0.050
H 2.249 -2.230 2.057
H -1.395 -0.910 -0.403
H -2.526 0.366 0.042
H 1.902 -2.406 3.787
H -1.553 0.113 2.117
C 0.958 1.530 -2.187
C 0.608 -1.072 2.742
H -2.805 -2.448 -3.839
C -0.429 -0.467 -2.957
H -1.072 2.097 -0.790
H -0.113 1.215 3.759
O 1.420 0.036 3.039
C 0.062 1.428 1.611
C 0.776 1.026 -0.739
C -1.756 -2.264 -3.638

### COC(=O)[C@@H]1C[C@H]2C[C@@H]3CO[C@H](C)O[C@H]3C[C@@H]21, C13H20O4

Rotational constants (GHz): 0.922, 0.270, 0.233

37
COC(=O)[C@@H]1C[C@H]2C[C@@H]3CO[C@H](C)O[C@H]3C[C@@H]21 C13H20O4
H 0.473 2.458 -4.330
C -1.021 -2.540 1.555
C 0.378 -0.441 1.404
H 0.223 -1.877 3.143
C 0.990 -0.680 0.038
H -1.496 2.333 0.600
H 1.501 1.981 0.542
H 2.537 1.874 -3.143
O -0.219 -3.616 1.488
C 0.554 1.858 0.009
H -2.375 -0.511 2.819
O 1.726 0.702 -1.759
C 0.465 1.621 -3.636
C 0.419 3.014 -0.966
C -1.326 -0.266 2.680
C 1.584 1.807 -2.623
O -2.094 -2.482 1.006
H -1.546 -0.055 0.570
H -0.554 2.957 -1.469
H 0.575 -1.565 -0.449
C -0.907 0.378 1.341
H -0.334 2.383 1.919
H -0.273 0.402 -1.338
C -0.724 -4.682 0.676
C -0.369 -1.442 2.342
O 1.475 3.018 -1.912
C -0.621 1.832 1.021
H -0.947 0.290 3.537
H 2.072 -0.803 0.082
H 0.022 -5.466 0.728
H -0.518 1.568 -3.176
C 0.674 0.564 -0.811
H 1.087 0.093 2.042
H -1.679 -5.032 1.061
H 0.472 3.972 -0.452
H 0.635 0.699 -4.189
H -0.857 -4.345 -0.349